Conformers (computed, isolated molecules, atoms numbered as in the SMILES, hydrogens last, machine-learned potential, ±0.1 kcal/mol)

CO[C@]1(NC(=O)c2nnns2)C[C@@](Br)(SCBr)SCO1:

| conformer | shape | relative energy (kcal/mol) |
| --- | --- | --- |
| 1 | C1-O2-C3-N4 -55°; O2-C3-N4-C5 -65°; C3-N4-C5-O6 -5°; N4-C5-C7-N8 -4°; C12-C13-S15-C16 -176°; O2 on C3 equatorial; N4 on C3 axial; Br14 on C13 equatorial; S15 on C13 axial | 0.00 |
| 2 | C1-O2-C3-N4 -54°; O2-C3-N4-C5 -63°; C3-N4-C5-O6 -5°; N4-C5-C7-N8 -1°; C12-C13-S15-C16 -38°; O2 on C3 axial; N4 on C3 equatorial; Br14 on C13 axial; S15 on C13 equatorial | 2.08 |
| 3 | C1-O2-C3-N4 -62°; O2-C3-N4-C5 -58°; C3-N4-C5-O6 -3°; N4-C5-C7-N8 -2°; C12-C13-S15-C16 -63° | 2.72 |
| 4 | C1-O2-C3-N4 52°; O2-C3-N4-C5 52°; C3-N4-C5-O6 -12°; N4-C5-C7-N8 -2°; C12-C13-S15-C16 63°; O2 on C3 axial; N4 on C3 equatorial; Br14 on C13 axial; S15 on C13 equatorial | 3.00 |

CO[C@]1(NC(C)=O)[C@@H](B(O)OC(N)=O)C[C@H](Cl)C[C@]1(C)F:

| conformer | shape | relative energy (kcal/mol) |
| --- | --- | --- |
| 1 | C1-O2-C3-N4 14°; O2-C3-N4-C5 -85°; C3-N4-C5-C6 179°; C3-C8-B9-O10 147°; C8-B9-O10-H30 174°; O2 on C3 equatorial; N4 on C3 axial; B9 on C8 equatorial; Cl17 on C16 axial; C20 on C19 equatorial; F21 on C19 axial; hydrogen bond O10-H···O14 1.86 Å | 0.00 |
| 2 | C1-O2-C3-N4 18°; O2-C3-N4-C5 -90°; C3-N4-C5-C6 175°; C3-C8-B9-O10 -50°; C8-B9-O10-H30 -174°; O2 on C3 equatorial; N4 on C3 axial; B9 on C8 equatorial; Cl17 on C16 axial; C20 on C19 equatorial; F21 on C19 axial; hydrogen bond O10-H···O14 1.83 Å | 0.04 |
| 3 | C1-O2-C3-N4 58°; O2-C3-N4-C5 33°; C3-N4-C5-C6 -164°; C3-C8-B9-O10 58°; C8-B9-O10-H30 175°; O2 on C3 equatorial; N4 on C3 axial; B9 on C8 equatorial; Cl17 on C16 axial; C20 on C19 equatorial; F21 on C19 axial; hydrogen bond N4-H···O10 2.17 Å; hydrogen bond O10-H···O14 1.80 Å | 1.61 |
| 4 | C1-O2-C3-N4 55°; O2-C3-N4-C5 34°; C3-N4-C5-C6 -170°; C3-C8-B9-O10 -129°; C8-B9-O10-H30 4°; O2 on C3 equatorial; N4 on C3 axial; B9 on C8 equatorial; Cl17 on C16 axial; C20 on C19 equatorial; F21 on C19 axial | 10.07 |

COC1(NC(C)=O)CC1:

| conformer | shape | relative energy (kcal/mol) |
| --- | --- | --- |
| 1 | C1-O2-C3-N4 70°; O2-C3-N4-C5 -94°; C3-N4-C5-C6 176° | 0.00 |
| 2 | C1-O2-C3-N4 65°; O2-C3-N4-C5 66°; C3-N4-C5-C6 13° | 0.21 |
| 3 | C1-O2-C3-N4 70°; O2-C3-N4-C5 -93°; C3-N4-C5-C6 -14° | 1.93 |
| 4 | C1-O2-C3-N4 -66°; O2-C3-N4-C5 -81°; C3-N4-C5-C6 179° | 2.09 |

CO[C@]1(NC(C)=O)CCC[C@@H](F)C1:

| conformer | shape | relative energy (kcal/mol) |
| --- | --- | --- |
| 1 | C1-O2-C3-N4 58°; O2-C3-N4-C5 -91°; C3-N4-C5-C6 -171°; O2 on C3 equatorial; N4 on C3 axial; F12 on C11 axial | 0.00 |
| 2 | C1-O2-C3-N4 66°; O2-C3-N4-C5 -90°; C3-N4-C5-C6 176°; O2 on C3 axial; N4 on C3 equatorial; F12 on C11 equatorial | 0.23 |
| 3 | C1-O2-C3-N4 72°; O2-C3-N4-C5 177°; C3-N4-C5-C6 -169°; O2 on C3 axial; N4 on C3 equatorial; F12 on C11 equatorial | 0.24 |
| 4 | C1-O2-C3-N4 -56°; O2-C3-N4-C5 -61°; C3-N4-C5-C6 174°; O2 on C3 axial; N4 on C3 equatorial; F12 on C11 equatorial | 1.43 |
| 5 | C1-O2-C3-N4 -60°; O2-C3-N4-C5 -54°; C3-N4-C5-C6 -4°; O2 on C3 axial; N4 on C3 equatorial; F12 on C11 equatorial | 1.84 |

CO[C@]1(N[C@H]2CCCCCN2)CCCC[C@H]1OC(F)(F)F:

| conformer | shape | relative energy (kcal/mol) |
| --- | --- | --- |
| 1 | C1-O2-C3-N4 -49°; O2-C3-N4-C5 -52°; C3-N4-C5-C6 146°; C15-C16-O17-C18 -94°; C16-O17-C18-F19 61°; O2 on C3 equatorial; N4 on C3 axial; O17 on C16 equatorial | 0.00 |
| 2 | C1-O2-C3-N4 67°; O2-C3-N4-C5 60°; C3-N4-C5-C6 154°; C15-C16-O17-C18 -100°; C16-O17-C18-F19 57° | 4.97 |
| 3 | C1-O2-C3-N4 -49°; O2-C3-N4-C5 -52°; C3-N4-C5-C6 146°; C15-C16-O17-C18 -95°; C16-O17-C18-F19 -60°; O2 on C3 equatorial; N4 on C3 axial; O17 on C16 equatorial | 6.16 |
| 4 | C1-O2-C3-N4 93°; O2-C3-N4-C5 -63°; C3-N4-C5-C6 96°; C15-C16-O17-C18 -100°; C16-O17-C18-F19 -62°; O2 on C3 axial; N4 on C3 equatorial; O17 on C16 axial | 7.91 |

CO[C@]1(N[C@H]2CCCCCN2)CCCC[C@@H]1OC(F)(F)F:

| conformer | shape | relative energy (kcal/mol) |
| --- | --- | --- |
| 1 | C1-O2-C3-N4 63°; O2-C3-N4-C5 -158°; C3-N4-C5-C6 175°; C15-C16-O17-C18 100°; C16-O17-C18-F19 -172°; O2 on C3 axial; N4 on C3 equatorial; O17 on C16 equatorial | 0.00 |
| 2 | C1-O2-C3-N4 59°; O2-C3-N4-C5 39°; C3-N4-C5-C6 111°; C15-C16-O17-C18 82°; C16-O17-C18-F19 52°; O2 on C3 axial; N4 on C3 equatorial; O17 on C16 equatorial | 2.63 |
| 3 | C1-O2-C3-N4 64°; O2-C3-N4-C5 -178°; C3-N4-C5-C6 89°; C15-C16-O17-C18 99°; C16-O17-C18-F19 -180°; O2 on C3 axial; N4 on C3 equatorial; O17 on C16 equatorial | 2.93 |
| 4 | C1-O2-C3-N4 -55°; O2-C3-N4-C5 -70°; C3-N4-C5-C6 150°; C15-C16-O17-C18 110°; C16-O17-C18-F19 -178°; O2 on C3 axial; N4 on C3 equatorial; O17 on C16 equatorial | 3.67 |
| 5 | C1-O2-C3-N4 59°; O2-C3-N4-C5 56°; C3-N4-C5-C6 -38°; C15-C16-O17-C18 80°; C16-O17-C18-F19 44°; O2 on C3 axial; N4 on C3 equatorial; O17 on C16 equatorial | 4.55 |